# Geometry, computed (gas phase, Å, at the energy minimum)

18
C8H10
C -0.863 0.872 0.962
H 2.379 -0.535 -3.928
C 0.411 1.217 -1.292
H -0.499 1.827 1.344
H -0.479 1.664 -1.745
H -1.734 -0.351 2.574
H -1.308 -2.110 0.973
H -1.883 1.043 0.603
C 0.226 -0.973 -0.006
C 1.818 -0.036 -3.177
C -0.426 -1.519 1.236
H -0.014 -0.019 2.731
H 0.776 -1.578 -0.712
C -0.805 -0.246 2.016
C -0.010 0.331 -0.157
H 0.232 -2.174 1.807
C 1.182 0.536 -2.329
H 0.997 2.053 -0.901
SMILES: C#CCC1=CCCC1

22
C10H12
H 1.414 -0.591 -0.947
C -0.491 0.060 -0.232
C 1.466 1.404 -0.056
C 2.134 -1.958 1.140
C -0.839 1.288 -0.618
C 1.012 -0.070 -0.069
H 2.451 1.537 -0.499
H 0.206 3.179 -0.356
H -1.024 -1.947 -0.683
H 2.455 -2.406 0.208
C -2.787 -0.878 -0.323
C -1.378 -1.134 -0.041
H -1.852 1.588 -0.846
H -1.275 -1.505 0.981
H 2.410 -2.462 2.055
H 1.521 1.737 0.981
H 0.585 2.324 -1.839
C 1.430 -0.827 1.152
H -4.971 -0.468 -0.768
C -3.947 -0.657 -0.561
H 1.123 -0.398 2.102
C 0.357 2.186 -0.778
SMILES: C#CCC1=CCC[C@H]1C=C

26
C10H15P
C -1.789 -1.623 2.174
H -0.401 0.700 -2.980
H -1.022 2.237 0.050
C -0.505 0.148 -0.076
H 1.961 1.904 0.361
C -0.563 -0.372 -2.860
H -1.586 -0.014 -0.129
H 1.923 0.667 -1.825
C 0.970 1.903 0.820
C 1.904 -0.380 -1.521
P 0.199 -1.036 -1.328
H 2.442 -0.490 -0.580
C 0.012 -0.198 1.299
H -0.002 -2.329 1.370
H 2.421 -0.972 -2.275
H 0.162 -1.550 2.941
C 0.824 0.750 1.774
H 0.850 2.868 1.314
C -0.344 -1.488 1.978
H 0.144 1.928 -1.222
H -4.031 -1.813 2.450
C -2.982 -1.720 2.318
C -0.146 1.643 -0.212
H -1.634 -0.571 -2.848
H -0.136 -0.888 -3.719
H 1.334 0.696 2.726
SMILES: C#CCC1=CCC[C@H]1P(C)C

29
C15H13N
H -3.681 -0.034 0.539
C -1.890 1.204 -2.064
H 2.928 3.536 -0.604
C 1.920 -2.548 0.936
C -0.472 -0.095 -0.594
H -0.054 -2.575 0.060
C 1.899 -1.312 1.792
C -2.987 0.941 -1.244
H -2.018 1.811 -2.949
C -1.580 -0.347 0.221
C 1.339 -0.276 1.165
C -0.645 0.689 -1.732
N -5.321 1.899 -1.841
C 0.880 -0.651 -0.230
H 2.348 -1.260 2.775
H 1.645 1.192 2.682
C -4.277 1.472 -1.576
H 1.607 -0.259 -0.949
C -2.829 0.162 -0.095
C 2.445 2.850 0.046
C 1.895 2.085 0.797
H 2.929 -2.720 0.552
H -1.457 -0.944 1.116
H 0.208 0.904 -2.362
H 1.627 -3.449 1.474
C 0.936 -2.195 -0.193
H 1.214 -2.620 -1.156
C 1.222 1.129 1.680
H 0.169 1.412 1.752
SMILES: C#CCC1=CCC[C@H]1c1ccc(C#N)cc1